**Acidities of CSCC(=O)CO, computed (gas phase, 298.15 K, ±0.4 kcal/mol)**

{"ion_formed": "CS[CH-]C(=O)CO", "atom": "C", "deprotonation_enthalpy_kcal_per_mol": 347.1}
{"ion_formed": "CSCC(=O)[CH-]O", "atom": "C", "deprotonation_enthalpy_kcal_per_mol": 356.1}
{"ion_formed": "CSCC(=O)C[O-]", "atom": "O", "deprotonation_enthalpy_kcal_per_mol": 362.0}